# Geometry (calculated, gas phase, Å, at the energy minimum)

## C=CC[C@@H](O)CC1CC1, C8H14O

Rotational constants (GHz): 3.363, 0.806, 0.693

23
C=CC[C@@H](O)CC1CC1 C8H14O
H -1.0701 -1.3993 -0.2808
H 1.7775 -0.3681 -0.0261
H -2.6159 1.3062 -3.5885
C 0.6102 -0.6772 1.7401
H 1.2710 1.4344 1.6063
H -0.8130 1.6364 -3.3431
C -0.2189 -0.8086 -0.6467
H 0.1457 1.1055 2.9991
H 1.2776 -2.0322 0.2219
H -0.9185 1.0266 0.2134
O 0.2057 -1.3157 -1.9032
C 1.7258 -0.4348 2.7144
H -2.7786 0.4133 -1.3411
H 0.1880 1.2295 -1.1516
H 1.6158 -0.8042 3.7222
H -0.4450 -1.0488 -2.5594
C 0.8461 0.7060 2.2817
C -1.7476 1.2604 -2.9470
H 2.7329 -0.4655 2.3252
C -1.8241 0.7806 -1.7047
C 0.9464 -0.9955 0.3080
H -0.2525 -1.1985 2.1366
C -0.6584 0.6496 -0.7769

## COc1cc(S(N)(=O)=O)cc(B(O)O)n1, C6H9BN2O5S

Rotational constants (GHz): 0.721, 0.372, 0.258

24
COc1cc(S(N)(=O)=O)cc(B(O)O)n1 C6H9BN2O5S
H -1.7010 2.6047 -2.1109
O -2.6161 -1.2865 2.2235
H -3.4968 -1.2928 2.6042
B -2.4257 -0.2312 1.3920
O 2.6655 -2.0879 1.7436
C 0.1716 1.2647 -0.7722
C 1.3143 0.4508 -0.6554
H 2.2215 0.6884 -1.1891
O -3.4105 0.6717 1.1594
S 2.6175 -1.7028 0.3720
H -3.0806 1.3382 0.5457
H 2.1605 -3.8573 0.0949
N -0.9585 1.0333 -0.1409
N 2.1888 -3.0318 -0.4845
H 2.7400 -3.1408 -1.3224
H -0.5653 3.9529 -2.3873
H -1.1363 3.5766 -0.7394
O 3.7189 -1.0829 -0.2885
C -1.0349 -0.0518 0.6795
C -0.8592 3.1623 -1.7062
H -0.0511 -1.7531 1.5328
C 1.2173 -0.6407 0.1709
C 0.0316 -0.9097 0.8636
O 0.2886 2.3257 -1.5856

## CC(C)/C(=N/O)[C@@H]1C[C@H](NO)CS1, C8H16N2O2S

Rotational constants (GHz): 1.094, 0.384, 0.375

29
CC(C)/C(=N/O)[C@@H]1C[C@H](NO)CS1 C8H16N2O2S
C -1.8638 -1.2437 1.8183
H 2.1785 -2.0816 -2.3515
H -1.6310 -1.6144 2.8164
C -1.3997 0.5745 0.1547
C 0.4275 -0.5929 -1.1338
C -1.5201 1.1265 2.5947
H -2.9401 -1.0965 1.7443
C 2.3955 0.6552 -0.4822
H -1.5779 -2.0073 1.0945
O 3.8734 -1.1398 -2.3039
N 2.6295 -1.4830 -1.6667
H 0.4775 -1.2252 -0.2450
H 2.6483 0.0667 0.3997
N -2.6206 0.8246 -0.1294
C 1.8472 -0.2593 -1.5652
H 3.2688 1.2119 -0.8107
H -0.1316 -1.1267 -1.9036
H -0.9730 2.0533 2.4274
H -3.7429 1.4331 -1.4777
O -2.7982 1.2696 -1.4536
C -1.1361 0.0732 1.5590
H -0.6227 1.2002 -1.7205
C -0.2601 0.7353 -0.8109
H 4.5259 -1.4718 -1.6841
S 1.0530 1.8229 -0.1194
H 1.8323 0.2820 -2.5178
H -1.2936 0.7683 3.5990
H -2.5864 1.3387 2.5330
H -0.0595 -0.0940 1.6352